Calculated enthalpies of isomers (isolated molecules, 298.15 K, from a machine-learned potential, ±1.1 kJ/mol)

C5H7ClO3:

isomer: ΔH relative to the lowest isomer listed (kJ/mol)
COC(=O)CO/C=C/Cl: 1
COC(=O)CO/C=C\Cl: 0

C15H16N4O3S2:

O=C(Nc1ccccc1Oc1nnc[nH]1)[C@@H]1SCS[C@H]2OCC[C@@H]21: 12
O=C(Nc1ccccc1Oc1nnc[nH]1)[C@@H]1SCS[C@H]2OCC[C@H]21: 6
O=C(Nc1ccccc1Oc1nnc[nH]1)[C@@H]1SCS[C@@H]2OCC[C@@H]21: 5
O=C(Nc1ccccc1Oc1nnc[nH]1)[C@@H]1SCS[C@@H]2OCC[C@H]21: 0